**Isomers of C7H10O2S (computed, isolated molecules, 298.15 K, ±0.2 kcal/mol)**

{"isomer": "C=C[C@@H](C=O)O/C=C/SC", "relative_enthalpy_kcal_per_mol": 0.0}
{"isomer": "C=C[C@@H](C=O)O/C=C\\SC", "relative_enthalpy_kcal_per_mol": 0.3}